# Conformers of CN(C)c1cc(C=O)no1, calculated (gas phase, atoms numbered as in the SMILES, hydrogens last, ±0.4 kJ/mol)

conformer	shape	energy above the lowest (kJ/mol)
1	C1-N2-C4-C5 13°; C5-C6-C7-O8 0°	0.0
2	C1-N2-C4-C5 14°; C5-C6-C7-O8 -179°	19.6